# Vibrations (computed, gas phase, harmonic)

## O[C@H]1CC[C@@H](c2ccccc2)C1, C11H14O

Vibrational wavenumbers, cm⁻¹: 44, 52, 111, 188, 234, 294, 307, 328, 395, 413, 420, 537, 553, 621, 630, 715, 731, 771, 781, 857, 862, 865, 922, 929, 939, 976, 992, 1006, 1008, 1017, 1040, 1050, 1055, 1094, 1104, 1162, 1173, 1202, 1204, 1209, 1235, 1254, 1303, 1312, 1318, 1341, 1350, 1354, 1369, 1393, 1418, 1481, 1488, 1491, 1504, 1533, 1631, 1653, 3031, 3042, 3045, 3063, 3072, 3088, 3116, 3124, 3166, 3168, 3183, 3192, 3205, 3836
Zero-point energy: 142.3 kcal/mol
Entropy at 298.15 K (vibrations below 60 cm^-1 counted as 60): 418.9 J/(mol K)
Rotational constants (GHz): 2.201, 0.569, 0.508

## OC[C@H]1CC[C@H](C2CC2)C1, C9H16O

Vibrational wavenumbers, cm⁻¹: 24, 80, 122, 127, 166, 227, 261, 294, 332, 419, 432, 493, 539, 654, 782, 800, 829, 846, 880, 887, 911, 935, 975, 983, 1005, 1023, 1030, 1048, 1072, 1093, 1118, 1135, 1141, 1143, 1152, 1202, 1223, 1232, 1259, 1264, 1287, 1305, 1308, 1333, 1343, 1356, 1378, 1389, 1421, 1445, 1473, 1490, 1496, 1509, 1516, 1521, 2996, 3009, 3022, 3026, 3038, 3049, 3080, 3082, 3096, 3108, 3140, 3140, 3146, 3226, 3239, 3842
Zero-point energy: 148.6 kcal/mol
Entropy at 298.15 K (vibrations below 60 cm^-1 counted as 60): 418.2 J/(mol K)
Rotational constants (GHz): 3.177, 0.644, 0.591